Conformers of Nc1ccc(-c2cc(OC(F)(F)F)n[nH]2)cc1 (computed, gas phase, atoms numbered as in the SMILES, hydrogens last, ±0.4 kJ/mol):

conformer: shape, relative energy (kJ/mol)
1: H18-N1-C2-C3 -157°; C4-C5-C6-C7 149°; C7-C8-O9-C10 -34°; C8-O9-C10-F11 -174°, 0.0
2: H18-N1-C2-C3 157°; C4-C5-C6-C7 -148°; C7-C8-O9-C10 0°; C8-O9-C10-F11 -60°, 0.0
3: H18-N1-C2-C3 25°; C4-C5-C6-C7 -150°; C7-C8-O9-C10 -178°; C8-O9-C10-F11 60°, 0.5